## Isomers (calculated, gas phase, 298.15 K)

### C18H22N4S (±0.014 eV)

isomer: ΔH relative to the lowest isomer listed (eV)
C=C[C@H]1C[C@]2(/C=C\c3c[nH]cn3)CC[C@H]2C[C@@H]1Sc1ccn[nH]1: 0.445
C=C[C@H]1C[C@]2(/C=C\c3c[nH]cn3)CC[C@@H]2C[C@@H]1Sc1ccn[nH]1: 0.145
C=C[C@H]1C[C@]2(/C=C/c3c[nH]cn3)CC[C@H]2C[C@@H]1Sc1ccn[nH]1: 0.440
C=C[C@H]1C[C@@]2(/C=C/c3c[nH]cn3)CC[C@H]2C[C@H]1Sc1ccn[nH]1: 0.000

### C12H24NO3PS (±0.03 eV)

CC[P@](C)[C@]12CCC[C@@H](S(C)(=O)=O)[C@H]1C[C@@H](O)N2: 0.000
CP(C)[C@]1(C[C@]2(S)C[C@H]2O)C[C@@H](CCO)N[C@H]1O: 1.118

### C9H16O (±0.02 eV)

C#CC[C@H](O)CC(C)(C)C: 1.185
C=C(C)CCCCC(C)=O: 0.000
OC[C@H]1CCC[C@@H]1C1CC1: 0.602
C=CCCC(=O)C(C)(C)C: 0.075

### C11H10F3NO (±0.03 eV)

CO[C@H](C#N)Cc1ccc(C(F)(F)F)cc1: 0.509
C=C[C@H](Cc1ccc(C(F)(F)F)cc1)N=O: 2.543
COc1ccc([C@H](C#N)CC(F)(F)F)cc1: 0.331
N#C[C@H](CO)Cc1ccc(C(F)(F)F)cc1: 0.000
N#CC[C@H](CO)c1ccc(C(F)(F)F)cc1: 0.008

### C4H8NO3P (±0.018 eV)

CC(=O)NC[P@H]C(=O)O: 0.706
CC(=O)N[P@H]CC(=O)O: 0.161
CP(C)N(C=O)C(=O)O: 0.000
CC(=O)OC[P@H]C(N)=O: 0.966
COC(=O)C[P@H]C(N)=O: 0.897
CC(=O)O[P@H]CC(N)=O: 0.073

### C4H10BNO3 (±0.008 eV)

C/N=C(\CCO)B(O)O: 0.000
C/N=C(/CCO)B(O)O: 0.034

### C10H7ClN2O (±0.03 eV)

NC(=O)c1ccc2ccc(Cl)nc2c1: 0.108
O=Cc1cc(-c2ccc(Cl)cc2)[nH]n1: 1.566
N#C[C@H]1NC(=O)[C@@H]1c1ccc(Cl)cc1: 1.687
NC(=O)c1ccc2ccc(Cl)cc2n1: 0.000
NC(=O)c1c(Cl)ccc2ccncc12: 0.455

### C5H10N2O5 (±0.01 eV)

CC(=O)N[C@H](O)[C@@H](O)C[N+](=O)[O-]: 0.032
CC(=O)N[C@H](O)[C@H](O)C[N+](=O)[O-]: 0.000